Vibrations of C=CC/C=C/C=C\C=C\S(C)(=O)=O, C10H14O2S, calculated (gas phase, harmonic)

Harmonic vibrations (cm^-1): 23, 33, 48, 72, 83, 121, 151, 181, 189, 212, 240, 297, 307, 330, 350, 382, 431, 472, 485, 522, 543, 630, 681, 750, 776, 828, 842, 863, 906, 939, 947, 966, 974, 982, 1001, 1020, 1021, 1048, 1076, 1136, 1168, 1176, 1217, 1244, 1271, 1293, 1311, 1321, 1339, 1351, 1356, 1375, 1447, 1457, 1461, 1463, 1479, 1612, 1667, 1686, 1697, 3028, 3060, 3076, 3139, 3143, 3153, 3155, 3164, 3166, 3176, 3176, 3188, 3192, 3237
Zero-point energy: 576 kJ/mol
Entropy at 298.15 K (vibrations below 60 cm^-1 counted as 60): 515.3 J/(mol K)
Rotational constants (GHz): 1.770, 0.193, 0.183